Tautomers (calculated, gas phase, 298.15 K, ±0.6 kcal/mol)

tautomer A	tautomer B	ΔH (A to B) (kcal/mol)	ΔG (A to B) (kcal/mol)	B at equilibrium (%)
C[Si](C)(C)C=C(O)SCc1ccncc1	C[Si](C)(C)CC(=O)SCc1ccncc1	-20.9	-20.5	>99
C[Si](C)(C)CSC(O)=COC(F)(F)F	C[Si](C)(C)CSC(=O)COC(F)(F)F	-17.9	-17.3	>99
Cc1ccc(C=C(O)SCBr)cc1	Cc1ccc(CC(=O)SCBr)cc1	-14.3	-14.1	>99
Cc1ccc(CSC(O)=CC(F)(F)F)cc1	Cc1ccc(CSC(=O)CC(F)(F)F)cc1	-16.8	-17.0	>99